Geometry (calculated, gas phase, Å, at the energy minimum):

CN(C)c1ccc(N(C)C)nn1, C8H14N4:

26
CN(C)c1ccc(N(C)C)nn1 C8H14N4
H -1.416 -1.600 -4.106
C 0.422 0.077 -3.575
C -1.102 -0.809 -0.287
C 0.338 0.270 1.275
H 0.678 1.106 -3.351
H 0.266 0.708 4.564
H -1.017 1.251 3.472
C -1.220 -1.639 -3.037
H 2.112 1.576 3.742
H -2.176 -1.772 -2.537
N 1.043 0.803 0.287
H -0.591 -2.513 -2.831
H -1.952 -1.427 -0.526
N -0.590 -0.393 -2.644
C -0.299 -0.229 -1.296
H 2.595 1.392 2.044
H 1.342 -0.516 -3.520
H 1.356 2.567 2.471
H 0.012 0.013 -4.580
C -0.229 0.503 3.619
N 0.769 0.528 2.568
H -1.371 -0.978 1.812
C -0.781 -0.554 1.014
C 1.762 1.579 2.712
N 0.741 0.534 -0.992
H -0.691 -0.478 3.700

Rotational constants (GHz): 2.588, 0.501, 0.428

CN(C)c1ccc(N)nn1, C6H10N4:

20
CN(C)c1ccc(N)nn1 C6H10N4
H -1.808 2.488 0.705
N -3.713 0.594 0.700
H 2.421 1.232 0.281
H 0.954 -2.073 -1.793
H 2.678 -0.341 1.053
C 0.180 -0.072 -0.254
C -1.466 1.495 0.450
H 0.553 2.052 0.074
H -3.909 1.269 1.420
C -2.364 0.408 0.426
C 2.564 0.173 0.091
H 3.488 0.059 -0.472
H 1.632 -2.437 -0.207
H -4.191 -0.281 0.848
N 1.468 -0.374 -0.691
N -1.990 -0.809 0.084
N -0.711 -1.051 -0.255
C 1.695 -1.759 -1.065
H 2.689 -1.826 -1.502
C -0.171 1.252 0.107

Rotational constants (GHz): 3.578, 0.847, 0.704

CN(C)c1cccnn1, C6H9N3:

18
CN(C)c1cccnn1 C6H9N3
N -0.035 -1.177 -1.109
C -0.643 -1.709 1.429
C 0.295 1.178 -0.739
N 0.347 -1.042 -2.376
H 0.788 0.854 2.132
H 0.996 0.174 -3.876
C 0.694 0.150 -2.840
H 0.281 2.031 -0.080
H -0.705 0.329 2.925
H -1.181 -1.714 2.374
H -0.764 1.613 1.731
H 0.992 2.252 -2.454
N -0.541 -0.333 0.975
C -0.282 0.670 1.985
H -1.185 -2.299 0.699
H 0.340 -2.169 1.571
C -0.087 -0.108 -0.300
C 0.688 1.299 -2.046

Rotational constants (GHz): 3.610, 1.313, 0.978

COC(=O)c1ccc(C(=O)OC)nn1, C8H8N2O4:

22
COC(=O)c1ccc(C(=O)OC)nn1 C8H8N2O4
O -0.800 1.159 -3.144
H 2.788 -3.897 2.490
H -0.938 2.904 -4.262
C -0.624 0.890 -0.804
C -1.162 1.662 -1.973
C -0.963 1.320 0.479
H -1.595 2.186 0.604
H -0.934 1.348 -5.143
O -1.855 2.639 -1.826
H -2.391 1.890 -4.260
C 0.918 -1.313 2.331
C -1.305 1.881 -4.275
O 1.659 -2.332 1.919
H 2.843 -2.510 3.616
H -0.645 0.831 2.565
C 2.210 -3.123 2.980
O 0.704 -1.039 3.487
N 0.639 -0.868 -0.041
H 1.412 -3.555 3.579
C 0.348 -0.500 1.206
C -0.454 0.594 1.529
N 0.148 -0.166 -1.056

Rotational constants (GHz): 2.373, 0.298, 0.266